Relaxed molecules: calculated positions (bohr); atoms in the order of the SMILES, hydrogens last

**O=C1C[C@@H](Cl)N1**

O1: at (-4.217, 1.610, -0.170)
C2: at (-2.110, 0.814, 0.010)
C3: at (-0.616, -1.458, -1.016)
C4: at (1.634, -0.329, 0.453)
Cl5: at (4.169, 0.769, -1.499)
N6: at (-0.021, 1.629, 1.341)
H7: at (-0.375, -1.479, -3.051)
H8: at (-1.281, -3.274, -0.330)
H9: at (2.500, -1.481, 1.909)
H10: at (0.321, 3.203, 2.352)

**CN(/C=C/CCl)Cc1ccco1**

C1: at (3.304, -1.199, 1.456)
N2: at (0.857, -2.244, 0.842)
C3: at (0.213, -2.361, -1.679)
C4: at (1.716, -1.866, -3.663)
C5: at (0.813, -2.256, -6.278)
Cl6: at (2.318, -4.955, -7.769)
C7: at (-1.167, -1.609, 2.594)
C8: at (-1.778, 1.138, 2.707)
C9: at (-1.290, 2.980, 4.423)
C10: at (-2.274, 5.278, 3.381)
C11: at (-3.274, 4.646, 1.113)
O12: at (-2.993, 2.132, 0.663)
H13: at (4.769, -2.286, 0.505)
H14: at (3.599, -1.339, 3.487)
H15: at (3.480, 0.787, 0.897)
H16: at (-1.713, -2.980, -2.011)
H17: at (3.641, -1.229, -3.419)
H18: at (-1.203, -2.634, -6.342)
H19: at (1.253, -0.679, -7.512)
H20: at (-0.617, -2.223, 4.480)
H21: at (-2.842, -2.677, 2.043)
H22: at (-0.351, 2.731, 6.210)
H23: at (-2.242, 7.133, 4.210)
H24: at (-4.216, 5.707, -0.339)